Torsional profiles (calculated, gas phase, the rest relaxed at each angle, atoms numbered as in the SMILES, hydrogens last, ±0.4 kJ/mol):

**C[Si](C)(C)/C=C/[N+](=O)[O-]**

C1-Si2-C5-C6 angle (degrees),torsional energy (kJ/mol)
0,0.0
30,2.6
60,5.4
90,2.6
120,0.0
150,2.6
180,5.4
210,2.6
240,0.0
270,2.6
300,5.4
330,2.6

**Cc1ccc(/C=C/c2ccccc2)cc1**

C6-C7-C8-C9 angle (degrees),torsional energy (kJ/mol)
0,0.1
30,1.1
60,9.4
90,16.7
120,9.3
150,1.1
180,0.0
210,1.1
240,9.3
270,16.7
300,9.4
330,1.1

**CC(C)C1=C[C@@H](C(C)(C)C)C1**

C1-C2-C4-C5 angle (degrees),torsional energy (kJ/mol)
0,0.4
30,4.6
60,9.3
90,4.4
120,1.7
150,4.8
180,8.8
210,2.8
240,0.0
270,4.3
300,9.0
330,3.6